Geometry and vibrations, computed (gas phase, Å, at the energy minimum)

**CP(C)C[C@@H](O)[C@H](O)c1ccc(Cl)cc1, C11H16ClO2P**

Vibrational wavenumbers, cm⁻¹: 28, 32, 42, 76, 85, 106, 157, 178, 189, 205, 221, 253, 279, 287, 294, 325, 340, 384, 406, 417, 458, 470, 490, 549, 572, 641, 686, 710, 734, 736, 754, 804, 830, 841, 847, 856, 882, 926, 964, 967, 987, 1006, 1035, 1046, 1102, 1118, 1122, 1125, 1178, 1193, 1227, 1234, 1244, 1275, 1313, 1319, 1333, 1336, 1349, 1376, 1420, 1427, 1448, 1455, 1466, 1470, 1477, 1481, 1533, 1623, 1649, 2986, 3003, 3023, 3026, 3028, 3085, 3115, 3116, 3127, 3130, 3177, 3199, 3212, 3214, 3775, 3794
Zero-point energy: 660 kJ/mol
Entropy at 298.15 K (vibrations below 60 cm^-1 counted as 60): 546.9 J/(mol K)
Rotational constants (GHz): 0.678, 0.240, 0.199

31
CP(C)C[C@@H](O)[C@H](O)c1ccc(Cl)cc1 C11H16ClO2P
C 1.3210 1.2410 1.8938
H -0.6023 -1.5485 1.9814
C 2.6350 1.6219 1.6526
C 3.5400 0.6767 1.1873
C 1.8371 -1.0042 1.2192
H -1.7262 1.7721 -3.3438
C 0.9087 -0.0722 1.6741
C -0.5283 -0.4585 1.8842
H 0.0013 -0.5659 -0.8550
H -0.4427 -1.2878 -3.3659
H -1.3610 2.0903 -1.6524
C -1.2663 1.3537 -2.4495
H 0.6106 1.9607 2.2747
O -1.0000 0.1731 3.0587
C 3.1551 -0.6382 0.9687
P -2.1385 -0.1897 -1.9772
H -1.9587 0.0846 3.0416
C -1.4037 -0.0421 0.7035
H -3.3157 -0.2168 0.3560
C -1.0454 -0.7447 -0.5965
H 1.5327 -2.0310 1.0623
O -2.7316 -0.3589 1.1082
H 3.8774 -1.3608 0.6192
H -1.8590 -2.3257 -3.0942
H -1.3005 1.0447 0.5895
C -1.5314 -1.3070 -3.2964
H -0.2072 1.1741 -2.6421
H 2.9604 2.6368 1.8265
H -1.9525 -1.0014 -4.2532
H -1.1890 -1.8206 -0.4634
Cl 5.1808 1.1444 0.8880

**CS(=O)(=O)[C@@H](O)[C@@H](O)CBr, C4H9BrO4S**

Vibrational wavenumbers, cm⁻¹: 47, 56, 120, 163, 186, 194, 234, 250, 289, 320, 345, 373, 438, 502, 510, 532, 606, 662, 699, 769, 776, 856, 956, 972, 985, 1081, 1107, 1120, 1159, 1173, 1240, 1265, 1279, 1334, 1351, 1355, 1386, 1433, 1452, 1462, 1464, 1493, 3069, 3078, 3109, 3113, 3170, 3185, 3199, 3690, 3727
Zero-point energy: 379 kJ/mol
Entropy at 298.15 K (vibrations below 60 cm^-1 counted as 60): 445.5 J/(mol K)
Rotational constants (GHz): 1.338, 0.512, 0.451

19
CS(=O)(=O)[C@@H](O)[C@@H](O)CBr C4H9BrO4S
H 2.0965 -0.7832 0.5324
H 2.8569 0.5806 1.3942
O -0.7503 -1.5316 0.9445
H -1.4220 1.3809 0.9827
H 0.0707 -0.1333 2.0832
C 2.1992 0.2961 0.5808
C -2.0257 -1.1886 -1.3006
H -2.2239 -2.2547 -1.3858
H -1.8828 -0.7498 -2.2841
C 0.8740 1.0175 0.7420
O -1.3879 1.3626 0.0163
H -2.8090 -0.6831 -0.7481
H 1.0505 2.0916 0.6741
O 0.5291 -1.6931 -1.1768
O 0.3366 0.7968 2.0332
S -0.5118 -1.0769 -0.4070
H 0.1229 1.0142 -1.3077
C -0.1983 0.7106 -0.3124
Br 3.0756 0.8434 -1.0609

**CS(=O)(=O)[C@@H](O)[C@H](O)CBr, C4H9BrO4S**

Vibrational wavenumbers, cm⁻¹: 45, 67, 92, 155, 173, 181, 227, 254, 286, 325, 338, 362, 403, 492, 505, 540, 618, 695, 721, 768, 780, 879, 949, 973, 984, 1062, 1076, 1116, 1159, 1180, 1246, 1259, 1284, 1319, 1350, 1359, 1383, 1420, 1455, 1464, 1465, 1486, 3060, 3067, 3105, 3113, 3171, 3185, 3190, 3707, 3724
Zero-point energy: 378 kJ/mol
Entropy at 298.15 K (vibrations below 60 cm^-1 counted as 60): 449.7 J/(mol K)
Rotational constants (GHz): 1.503, 0.424, 0.390

19
CS(=O)(=O)[C@@H](O)[C@H](O)CBr C4H9BrO4S
O 0.1862 -2.4487 -0.0198
H -0.9903 -1.7252 2.4165
Br -2.4611 0.5410 -2.4825
H 0.2462 -0.5228 2.9183
S 0.5669 -1.2800 0.7178
C 0.1275 0.4759 -1.2793
H -0.3402 1.7420 -2.9402
C 0.0617 -1.4552 2.3954
H 0.6708 -2.2603 2.7999
O 1.9468 -0.8527 0.7064
H 1.9795 0.5953 -0.7179
H -1.0560 2.2799 -1.4014
H 0.2736 -0.4333 -1.8673
O 1.3376 1.1978 -1.1196
H -1.4457 -0.2457 0.0508
O -0.3404 1.1857 0.9893
H 0.4564 1.6751 0.7404
C -0.8017 1.4207 -2.0135
C -0.4177 0.1106 0.1066